## Calculated geometry (isolated molecules, Å, at the energy minimum)

27
C12H9NO5
C -0.07 -0.67 -1.05
C 0.95 -0.22 3.35
C 1.78 0.23 2.26
C -1.94 0.84 -0.83
O -0.79 1.67 1.59
C -0.67 -1.27 -2.14
H -0.12 -0.09 3.27
H 2.56 2.18 -1.47
O 1.83 1.94 -0.88
C -0.10 1.01 0.83
O -3.62 -0.98 -4.08
H -3.50 0.59 -2.30
O 3.55 0.94 0.17
C 1.35 0.78 1.11
O -1.94 -2.34 -4.27
H 0.89 -1.03 -0.70
N -2.53 -1.42 -3.73
H -2.42 1.65 -0.30
C -0.70 0.38 -0.39
H 2.55 -0.91 4.54
H 2.86 0.10 2.36
C 2.37 1.20 0.11
H -0.20 -2.09 -2.67
C 1.48 -0.79 4.44
H 0.86 -1.13 5.26
C -1.89 -0.79 -2.56
C -2.55 0.25 -1.93
SMILES: C=C/C=C(/C(=O)O)C(=O)c1ccc([N+](=O)[O-])cc1

27
C12H9NO5
C -0.12 0.45 -0.99
H -2.20 -2.51 -1.91
H -0.96 -3.29 2.33
C -0.72 -2.24 2.42
O 1.79 4.95 -1.35
C 0.16 2.80 -1.46
C 1.17 0.39 -0.47
N 2.28 3.92 -0.91
C -0.99 -0.76 -1.10
C -1.33 -3.22 -0.39
C -0.45 -1.68 3.61
O 3.40 3.82 -0.44
O -1.72 -0.87 -2.08
C 1.97 1.53 -0.46
C 1.44 2.71 -0.94
H 1.57 -0.55 -0.11
H 2.98 1.51 -0.08
O -2.07 -3.39 -1.49
H -0.20 3.75 -1.84
C -0.69 -1.43 1.22
C -0.62 1.65 -1.50
C -0.95 -1.80 -0.05
H -0.46 -0.38 1.39
H -0.21 -0.63 3.69
H -1.62 1.68 -1.91
H -0.47 -2.25 4.52
O -0.98 -4.16 0.28
SMILES: C=C/C=C(\C(=O)O)C(=O)c1ccc([N+](=O)[O-])cc1

41
C16H21NOS2
H -2.50 1.21 1.41
C 1.59 -0.78 1.17
C 1.45 -1.25 2.56
H -0.41 3.73 -1.40
H -0.02 0.49 -3.39
H -2.66 -0.12 -2.11
S 2.73 -0.91 3.65
H 0.61 -2.75 -1.58
H -1.87 1.94 -0.70
C 1.90 -1.65 4.94
C 0.42 -1.90 3.19
C 0.05 2.29 0.13
C -1.88 -0.59 -1.51
H 1.27 3.75 -0.90
C -0.32 1.15 -2.58
C 0.43 3.09 -1.12
H -0.50 -2.20 2.69
H -0.01 -2.63 5.23
H -0.21 -1.62 0.71
C -0.68 0.34 -1.32
C 0.78 2.17 -2.29
H -0.27 2.97 0.93
H -1.78 -2.76 -1.67
H 1.72 1.66 -2.08
H 0.66 -1.64 -2.94
O 2.56 -0.12 0.82
S -2.56 -0.86 0.17
C 0.67 -2.13 4.56
C -1.75 0.60 0.92
H 0.95 2.77 -3.19
C -1.35 -1.88 -2.15
C 0.49 -0.65 -1.03
H 1.45 -0.20 -1.24
H -1.62 -1.92 -3.20
C -1.08 1.34 -0.23
H 0.91 1.74 0.50
N 0.57 -1.11 0.34
H 2.34 -1.69 5.92
C 0.19 -1.82 -1.98
H -1.23 1.67 -2.91
H -1.04 0.27 1.68
SMILES: O=C(N[C@H]1CC[C@H]2SC[C@H]3CCCC[C@@]321)c1cccs1

41
C16H21NOS2
S -1.71 -0.36 -3.92
C 0.70 1.85 3.99
H 1.46 1.88 6.07
H -3.66 -0.58 -2.49
C 2.41 0.48 4.74
H -0.77 1.35 -2.78
H 1.64 -0.32 -3.46
O -0.74 2.01 1.49
C -2.15 -0.89 0.14
H 0.72 -1.56 0.85
H 1.79 0.38 0.58
H 0.21 -2.30 -2.06
C -2.70 -0.08 -2.39
H 1.67 2.29 -1.96
C -1.82 -0.74 -1.34
H -0.07 2.61 4.03
H 2.43 0.77 -1.52
H -1.89 0.01 0.70
C 0.29 1.37 1.55
H 0.52 -3.15 0.18
H 1.54 -1.39 -1.36
C -0.36 0.35 -2.95
H -1.83 -2.99 0.16
C -1.33 -2.12 0.58
H -1.35 -2.23 1.66
H -0.35 1.76 -0.83
C 1.52 1.46 5.08
C 0.15 -2.12 0.12
H -2.86 0.99 -2.26
C 0.99 1.17 2.84
H 3.13 -0.02 5.36
C -0.36 -0.29 -1.55
H 1.26 1.29 -4.08
N 0.88 0.80 0.46
C 0.46 -1.56 -1.29
C 0.35 0.92 -0.87
C 1.50 1.21 -1.89
S 2.25 0.03 3.10
H -3.21 -1.09 0.30
H -1.80 -1.77 -1.71
C 1.10 0.60 -3.26
SMILES: O=C(N[C@H]1CC[C@H]2SC[C@@H]3CCCC[C@]321)c1cccs1

41
C16H21NOS2
H -0.52 6.36 -1.25
H -1.48 -3.59 -0.79
C -0.20 5.36 -1.52
H -1.56 0.21 -0.03
H 0.06 5.49 -3.66
C 0.81 1.58 -1.16
C 0.46 2.99 -1.48
C -2.44 -1.48 0.97
H 1.83 -0.51 -0.16
C 0.11 4.88 -2.77
H -0.70 0.57 2.15
C -1.31 -1.49 -1.32
C 1.89 -0.03 2.00
H -2.31 -1.47 -1.75
H 2.79 -0.64 1.99
C -0.78 -2.92 -1.29
H 0.95 -4.00 -0.55
H 2.20 0.99 2.21
H -2.60 -2.53 0.73
S -1.93 -1.37 2.73
C -0.43 -0.49 2.26
H 0.85 0.08 3.95
H 0.69 1.97 0.84
H -3.39 -0.95 0.84
H 1.41 -2.53 1.36
H 0.76 2.93 -3.60
C 0.57 -2.98 -0.57
C 0.44 -2.45 0.85
H 1.09 -1.57 3.36
C 1.18 -0.09 0.60
H -0.26 -3.07 1.42
N 0.85 1.25 0.16
C 0.48 3.52 -2.74
H -0.67 -0.89 -1.96
S -0.03 4.16 -0.32
H 1.29 -2.38 -1.13
C -1.34 -0.86 0.07
H -0.68 -3.29 -2.31
C 0.87 -0.54 3.05
O 1.06 0.78 -2.05
C -0.04 -0.99 0.87
SMILES: O=C(N[C@H]1CC[C@@H]2SC[C@@H]3CCCC[C@]312)c1cccs1

13
C2H7BO3
C 0.11 -0.59 0.67
O -1.70 0.26 -0.64
B 1.20 -0.15 -0.39
C -1.14 0.27 0.68
O 2.51 -0.43 -0.13
H -0.08 0.56 -1.63
H 3.07 -0.15 -0.86
H -0.89 1.30 0.97
H -0.17 -1.62 0.47
O 0.88 0.46 -1.56
H -2.49 0.79 -0.64
H -1.87 -0.11 1.39
H 0.56 -0.58 1.67
SMILES: OCCB(O)O